# Computed geometry and vibrations of CC(=O)[C@H](C)CCCc1ccccc1, C13H18O (gas phase, Å, at the energy minimum)

Vibrational wavenumbers, cm⁻¹: 13, 39, 52, 70, 94, 150, 164, 190, 211, 231, 264, 333, 346, 360, 411, 422, 462, 502, 560, 580, 629, 659, 712, 725, 750, 766, 814, 859, 863, 920, 936, 968, 977, 988, 996, 1005, 1005, 1019, 1046, 1054, 1077, 1113, 1129, 1149, 1172, 1186, 1199, 1206, 1232, 1249, 1288, 1323, 1332, 1348, 1358, 1374, 1383, 1403, 1409, 1422, 1474, 1484, 1487, 1492, 1495, 1499, 1506, 1510, 1533, 1631, 1654, 1764, 3012, 3026, 3035, 3036, 3038, 3048, 3072, 3083, 3091, 3110, 3125, 3136, 3158, 3166, 3170, 3186, 3195, 3208
Zero-point energy: 735.2 kJ/mol
Entropy at 298.15 K (vibrations below 60 cm^-1 counted as 60): 500.5 J/(mol K)
Rotational constants (GHz): 1.185, 0.405, 0.359

32
C13H18O
C 1.16 2.10 0.15
C 0.85 1.76 1.58
O 1.72 1.72 2.42
C -0.60 1.45 1.92
C -0.79 1.18 3.40
C -1.11 0.31 1.03
C -0.36 -1.00 1.22
C -0.65 -2.02 0.11
C -0.14 -1.55 -1.23
C -1.01 -1.08 -2.21
C -0.52 -0.61 -3.43
C 0.84 -0.60 -3.68
C 1.72 -1.07 -2.71
C 1.23 -1.54 -1.50
H 2.12 2.61 0.10
H 1.22 1.18 -0.44
H 0.38 2.72 -0.29
H -1.17 2.35 1.64
H -0.21 0.31 3.72
H -1.84 0.99 3.62
H -0.46 2.03 4.00
H -2.17 0.15 1.24
H -1.05 0.61 -0.02
H -0.61 -1.45 2.18
H 0.72 -0.81 1.25
H -1.72 -2.19 0.05
H -0.18 -2.97 0.36
H -2.07 -1.08 -2.02
H -1.21 -0.25 -4.18
H 1.22 -0.24 -4.63
H 2.78 -1.08 -2.90
H 1.92 -1.91 -0.75